# Reaction enthalpies from bond strengths (calculated, isolated molecules, 298.15 K, bond dissociation enthalpies in kJ/mol, ±2 kJ/mol)

COCC(C)CBr + BrBr (bromine) → COCBr + CC(Br)CBr; broken C-C in COCC(C)CBr 347.4, Br-Br in BrBr (bromine) 192.5; formed C-Br in COCBr 290.0, C-Br in CC(Br)CBr 282.2; ΔH 539.9 - 572.2 = -32.3 kJ/mol

COCC(C)CCO + O (water) → COCC(C)O + CCO (ethanol); broken C-C in COCC(C)CCO 379.4, O-H in O (water) 496.4; formed C-O in COCC(C)O 409.9, C-H in CCO (ethanol) 426.3; ΔH 875.8 - 836.2 = 39.6 kJ/mol

COCC(C)CCl + F (hydrogen fluoride) → CC(F)CCl + COC (dimethyl ether); broken C-C in COCC(C)CCl 355.4, F-H in F (hydrogen fluoride) 570.3; formed C-F in CC(F)CCl 470.3, C-H in COC (dimethyl ether) 402.0; ΔH 925.7 - 872.3 = 53.4 kJ/mol

COCC(C)CSC + ClCl (chlorine) → COCC(C)CSCCl + Cl (hydrogen chloride); broken C-H in COCC(C)CSC 389.8, Cl-Cl in ClCl (chlorine) 242.0; formed C-Cl in COCC(C)CSCCl 317.4, H-Cl in Cl (hydrogen chloride) 431.1; ΔH 631.8 - 748.5 = -116.7 kJ/mol

CSCC(C)CBr + C (methane) → CSCC(C)C(C)Br + [H][H] (hydrogen); broken C-H in CSCC(C)CBr 416.6, C-H in C (methane) 438.0; formed C-C in CSCC(C)C(C)Br 374.3, H-H in [H][H] (hydrogen) 435.4; ΔH 854.6 - 809.7 = 44.9 kJ/mol

CSCC(C)CC(C)C + ClCl (chlorine) → CC(C)Cl + CSCC(C)CCl; broken C-C in CSCC(C)CC(C)C 365.5, Cl-Cl in ClCl (chlorine) 242.0; formed C-Cl in CC(C)Cl 356.8, C-Cl in CSCC(C)CCl 357.7; ΔH 607.5 - 714.5 = -107.0 kJ/mol